Calculated bond lengths and angles (gas phase, atoms numbered as in the SMILES, hydrogens last)

**C=C[C@@H]1CC[C@H]1COC**

bond   length (Å)
C1=C2  1.334
C2-C3  1.484
C3-C4  1.549
C4-C5  1.544
C5-C6  1.543
C6-C7  1.505
C7-O8  1.411
O8-C9  1.407
C6-C3  1.552

angle     value (degrees)
C1-C2-C3  124.7
C2-C3-C4  119.4
C2-C3-C6  118.1
C4-C3-C6  87.4
C3-C4-C5  88.7
C4-C5-C6  87.9
C5-C6-C7  119.9
C5-C6-C3  88.6
C7-C6-C3  118.4
C6-C7-O8  109.4
C7-O8-C9  111.5

**Cc1ccnnc1NC(=O)[C@@]1(C)OCC[C@@H](C(C)(C)CB(O)O)S1**

bond     length (Å)
C1-C2    1.495
C2:C3    1.381
C3:C4    1.391
C4:N5    1.328
N5:N6    1.328
N6:C7    1.330
C7-N8    1.406
N8-C9    1.362
C9=O10   1.214
C9-C11   1.536
C11-C12  1.523
C11-O13  1.409
O13-C14  1.423
C14-C15  1.516
C15-C16  1.522
C16-C17  1.547
C17-C18  1.529
C17-C19  1.531
C17-C20  1.543
C20-B21  1.580
B21-O22  1.367
B21-O23  1.367
C16-S24  1.826
C7:C2    1.405
S24-C11  1.836

angle       value (degrees)
C1-C2-C3    121.9
C1-C2-C7    123.9
C3-C2-C7    114.1
C2-C3-C4    119.1
C3-C4-N5    123.3
C4-N5-N6    118.5
N5-N6-C7    120.4
N6-C7-N8    112.9
N6-C7-C2    124.3
N8-C7-C2    122.6
C7-N8-C9    124.0
N8-C9-O10   125.0
N8-C9-C11   114.5
O10-C9-C11  120.6

**CP(C)[C@@H]1C[C@@H](OC(F)(F)F)[C@H](NO)C[C@H]1C=O**

bond     length (Å)
C1-P2    1.839
P2-C3    1.839
P2-C4    1.863
C4-C5    1.533
C5-C6    1.516
C6-O7    1.454
O7-C8    1.334
C8-F9    1.338
C8-F10   1.341
C8-F11   1.322
C6-C12   1.526
C12-N13  1.459
N13-O14  1.438
C12-C15  1.522
C15-C16  1.541
C16-C17  1.507
C17=O18  1.206
C16-C4   1.539

angle      value (degrees)
C1-P2-C3   97.4
C1-P2-C4   99.4
C3-P2-C4   101.9
P2-C4-C5   108.0
P2-C4-C16  111.7
C5-C4-C16  110.7
C4-C5-C6   113.4
C5-C6-O7   109.2
C5-C6-C12  112.5
O7-C6-C12  105.7
C6-O7-C8   115.4
O7-C8-F9   112.7
O7-C8-F10  112.7
O7-C8-F11  108.5

**O=C(O)c1ccnc(-c2ccccc2)c1**

bond     length (Å)
O1=C2    1.204
C2-O3    1.346
C2-C4    1.488
C4:C5    1.390
C5:C6    1.389
C6:N7    1.332
N7:C8    1.342
C8-C9    1.481
C9:C10   1.397
C10:C11  1.389
C11:C12  1.390
C12:C13  1.391
C13:C14  1.388
C8:C15   1.397
C15:C4   1.387
C14:C9   1.397

angle      value (degrees)
O1-C2-O3   122.8
O1-C2-C4   124.4
O3-C2-C4   112.7
C2-C4-C5   122.6
C2-C4-C15  118.2
C5-C4-C15  119.2
C4-C5-C6   117.5
C5-C6-N7   123.9
C6-N7-C8   118.4
N7-C8-C9   116.8
N7-C8-C15  121.7
C9-C8-C15  121.5
C8-C9-C10  121.3
C8-C9-C14  119.7

**C/C(=C/CC#N)[C@@H]1CO1**

bond   length (Å)
C1-C2  1.502
C2=C3  1.335
C3-C4  1.506
C4-C5  1.466
C5#N6  1.156
C2-C7  1.486
C7-C8  1.467
C8-O9  1.429
O9-C7  1.425

angle     value (degrees)
C1-C2-C3  121.2
C1-C2-C7  112.7
C3-C2-C7  126.0
C2-C3-C4  127.3
C3-C4-C5  110.9
C4-C5-N6  178.8
C2-C7-C8  121.0
C2-C7-O9  120.3
C8-C7-O9  59.2
C7-C8-O9  58.9
C8-O9-C7  61.9

**O=C(Oc1ncc2nc(C(F)(F)F)sc2n1)c1ncccc1F**

bond     length (Å)
O1=C2    1.190
C2-O3    1.379
O3-C4    1.351
C4:N5    1.340
N5:C6    1.325
C6:C7    1.393
C7:N8    1.377
N8:C9    1.290
C9-C10   1.508
C10-F11  1.336
C10-F12  1.330
C10-F13  1.326
C9:S14   1.743
S14:C15  1.730
C15:N16  1.327
C2-C17   1.496
C17:N18  1.335
N18:C19  1.329
C19:C20  1.392
C20:C21  1.385
C21:C22  1.384
C22-F23  1.327
N16:C4   1.320
C22:C17  1.391
C15:C7   1.401

angle      value (degrees)
O1-C2-O3   119.5
O1-C2-C17  124.4
O3-C2-C17  115.7
C2-O3-C4   119.3
O3-C4-N5   116.5
O3-C4-N16  114.6
N5-C4-N16  128.8
C4-N5-C6   117.0
N5-C6-C7   120.5
C6-C7-N8   128.2
C6-C7-C15  116.0
N8-C7-C15  115.8
C7-N8-C9   108.8
N8-C9-C10  121.4